## Computed reaction enthalpies from bond strengths (gas phase, 298.15 K, bond dissociation enthalpies in kcal/mol, machine-learned potential, ±0.5 kcal/mol)

CCC1CCN(C(N)=O)CC1 + ClCl → Cl + CCC1CCN(C(N)=O)CC1Cl; broken H-C in CCC1CCN(C(N)=O)CC1 100.6, Cl-Cl in ClCl 57.8; formed H-Cl in Cl 103.0, C-Cl in CCC1CCN(C(N)=O)CC1Cl 87.4; ΔH 158.4 - 190.4 = -32.0 kcal/mol

CCC1CCN(C2CC2)CC1 + ClCl → CCCl + ClC1CCN(C2CC2)CC1; broken C-C in CCC1CCN(C2CC2)CC1 83.2, Cl-Cl in ClCl 57.8; formed C-Cl in CCCl 84.7, C-Cl in ClC1CCN(C2CC2)CC1 86.2; ΔH 141.0 - 170.9 = -29.9 kcal/mol

CCC1CCN(CN)CC1 + N → NN + CCC1CCN(C)CC1; broken N-C in CCC1CCN(CN)CC1 81.5, N-H in N 107.2; formed N-N in NN 65.4, C-H in CCC1CCN(C)CC1 93.8; ΔH 188.7 - 159.2 = 29.5 kcal/mol

CCC1CCN(CO)CC1 + S → CCS + OCN1CCCCC1; broken C-C in CCC1CCN(CO)CC1 88.2, S-H in S 90.9; formed C-S in CCS 74.3, C-H in OCN1CCCCC1 99.2; ΔH 179.1 - 173.5 = 5.6 kcal/mol